Relaxed molecules: computed positions (Å); atoms in the order of the SMILES, hydrogens last

## CN(C)COC(=O)OCc1ccc(Cl)cc1

Angles: C1–N2–C3 112°, C1–N2–C4 114°, C3–N2–C4 114°, N2–C4–O5 113°, C4–O5–C6 116°, O5–C6–O7 127°, O5–C6–O8 108°, O7–C6–O8 125°, C6–O8–C9 114°, O8–C9–C10 111°, C9–C10–C11 121°, C9–C10–C16 120°, C11–C10–C16 119°, C10–C11–C12 121°, C11–C12–C13 119°, C12–C13–Cl14 119°, C12–C13–C15 121°, Cl14–C13–C15 119°, C13–C15–C16 119°, C10–C16–C15 121°

atom x y z
C1 -1.711 -1.710 0.763
N2 -0.901 -2.911 0.892
C3 -0.260 -2.996 2.195
C4 -0.021 -3.136 -0.187
O5 1.075 -2.158 -0.261
C6 0.895 -1.144 -1.098
O7 -0.020 -1.000 -1.870
O8 1.918 -0.299 -0.946
C9 1.800 0.925 -1.701
C10 0.913 1.909 -0.999
C11 -0.421 2.061 -1.369
C12 -1.246 2.956 -0.699
C13 -0.725 3.696 0.353
Cl14 -1.744 4.815 1.194
C15 0.602 3.559 0.744
C16 1.413 2.663 0.062
H17 -1.126 -0.790 0.882
H18 -2.483 -1.723 1.530
H19 -2.183 -1.691 -0.216
H20 0.313 -3.919 2.258
H21 0.414 -2.153 2.387
H22 -1.027 -3.010 2.967
H23 0.497 -4.080 -0.053
H24 -0.556 -3.102 -1.130
H25 2.821 1.294 -1.763
H26 1.427 0.696 -2.697
H27 -0.818 1.465 -2.179
H28 -2.280 3.080 -0.983
H29 0.986 4.150 1.562
H30 2.447 2.550 0.359

## O=[N+]([O-])C1CCN([N+](=O)[O-])CC1

Angles: O1–N2–O3 125°, O1–N2–C4 117°, O3–N2–C4 118°, N2–C4–C5 111°, N2–C4–C12 109°, C5–C4–C12 111°, C4–C5–C6 113°, C5–C6–N7 109°, C6–N7–N8 114°, C6–N7–C11 115°, N8–N7–C11 114°, N7–N8–O9 117°, N7–N8–O10 117°, O9–N8–O10 126°, N7–C11–C12 109°, C4–C12–C11 112°

atom x y z
O1 -1.401 -0.361 -2.725
N2 -1.615 0.085 -1.610
O3 -2.118 1.172 -1.377
C4 -1.251 -0.809 -0.436
C5 -1.302 -0.051 0.874
C6 -0.170 0.956 1.021
N7 1.107 0.285 0.767
N8 2.220 1.050 1.119
O9 2.054 1.910 1.966
O10 3.280 0.764 0.591
C11 1.219 -0.356 -0.542
C12 0.127 -1.404 -0.669
H13 -2.013 -1.587 -0.472
H14 -1.224 -0.793 1.670
H15 -2.251 0.465 0.985
H16 -0.303 1.790 0.326
H17 -0.152 1.351 2.029
H18 1.136 0.392 -1.340
H19 2.196 -0.818 -0.615
H20 0.177 -1.870 -1.649
H21 0.282 -2.175 0.087